Bond strengths (calculated, isolated molecules, 298.15 K, some bonds left out, ±0.5 kcal/mol)

COC(=O)C(C)N=O

| bond | radicals formed | bond dissociation enthalpy (kcal/mol) |
| --- | --- | --- |
| C-O | [CH3] + CC(N=O)C([O])=O | 89.6 |
| C-O | C[O] + CC([C]=O)N=O | 97.4 |
| C-C | CO[C]=O + C[CH]N=O | 59.3 |
| C-C | COC(=O)[CH]N=O + [CH3] | 58.3 |
| C-N | C[CH]C(=O)OC + [N]=O | 30.4 |
| C-H | [CH2]OC(=O)C(C)N=O + [H] | 99.9 |
| C-H | COC(=O)[C](C)N=O + [H] | 65.4 |

CC(=O)OC1=CC1C(=O)O

| bond | radicals formed | bond dissociation enthalpy (kcal/mol) |
| --- | --- | --- |
| C-C | [CH3] + O=[C]OC1=CC1C(=O)O | 97.1 |
| C-O | CC([O])=O + O=C(O)C1[C]=C1 | 96.0 |
| C-C | CC(=O)OC1=C[CH]1 + O=[C]O | 92.8 |
| C-O | CC(=O)OC1=CC1[C]=O + [OH] | 109.7 |
| C-H | [CH2]C(=O)OC1=CC1C(=O)O + [H] | 98.3 |
| C-H | CC(=O)OC1=[C]C1C(=O)O + [H] | 114.8 |
| C-H | CC(=O)OC1=C[C]1C(=O)O + [H] | 95.5 |
| O-H | CC(=O)OC1=CC1C([O])=O + [H] | 108.9 |

CC#CC(c1ccccc1)c1ccc(C#N)cc1

| bond | radicals formed | bond dissociation enthalpy (kcal/mol) |
| --- | --- | --- |
| C-C | [CH3] + [C]#CC(c1ccccc1)c1ccc(C#N)cc1 | 126.1 |
| C-C | [C]#CC + N#Cc1ccc([CH]c2ccccc2)cc1 | 104.9 |
| C-C | CC#C[CH]c1ccc(C#N)cc1 + [c]1ccccc1 | 79.6 |
| C-C | CC#C[CH]c1ccccc1 + N#Cc1cc[c]cc1 | 81.1 |
| C-C | CC#CC(c1cc[c]cc1)c1ccccc1 + [C]#N | 134.4 |
| C-H | [CH2]C#CC(c1ccccc1)c1ccc(C#N)cc1 + [H] | 91.2 |
| C-H | CC#C[C](c1ccccc1)c1ccc(C#N)cc1 + [H] | 74.0 |
| C-H | CC#CC(c1[c]cccc1)c1ccc(C#N)cc1 + [H] | 112.6 |
| C-H | CC#CC(c1c[c]ccc1)c1ccc(C#N)cc1 + [H] | 112.6 |
| C-H | CC#CC(c1cc[c]cc1)c1ccc(C#N)cc1 + [H] | 113.1 |
| C-H | CC#CC(c1[c]cc(C#N)cc1)c1ccccc1 + [H] | 113.3 |
| C-H | CC#CC(c1c[c]c(C#N)cc1)c1ccccc1 + [H] | 114.4 |

CC(=O)CCN(C=O)CCO

| bond | radicals formed | bond dissociation enthalpy (kcal/mol) |
| --- | --- | --- |
| C-C | [CH3] + O=[C]CCN(C=O)CCO | 86.6 |
| C-C | C[C]=O + [CH2]CN(C=O)CCO | 85.5 |
| C-C | [CH2]C(C)=O + [CH2]N(C=O)CCO | 78.9 |
| C-N | [CH2]CC(C)=O + O=C[N]CCO | 94.8 |
| C-N | CC(=O)CC[N]CCO + [CH]=O | 94.1 |
| C-N | CC(=O)CC[N]C=O + [CH2]CO | 96.4 |
| C-C | [CH2]N(C=O)CCC(C)=O + [CH2]O | 81.7 |
| C-O | [CH2]CN(C=O)CCC(C)=O + [OH] | 95.6 |
| C-H | [CH2]C(=O)CCN(C=O)CCO + [H] | 96.2 |
| C-H | CC(=O)[CH]CN(C=O)CCO + [H] | 91.3 |
| C-H | CC(=O)C[CH]N(C=O)CCO + [H] | 93.5 |
| C-H | CC(=O)CCN([C]=O)CCO + [H] | 94.1 |
| C-H | CC(=O)CCN([CH]CO)C=O + [H] | 95.4 |
| C-H | CC(=O)CCN(C=O)C[CH]O + [H] | 92.1 |
| O-H | CC(=O)CCN(C=O)CC[O] + [H] | 106.5 |